Calculated positions (Å) and forces (eV/Å, ±0.009), a distorted molecule. Atoms in the order of the SMILES, hydrogens last

O=C=CCS

Energy above the relaxed shape: 0.659 eV

| atom | x (Å) | y (Å) | z (Å) | Fx (eV/Å) | Fy (eV/Å) | Fz (eV/Å) |
| --- | --- | --- | --- | --- | --- | --- |
| O1 | 0.380 | -2.111 | -1.751 | -0.224 | -1.085 | -0.259 |
| C2 | 0.572 | -1.291 | -0.962 | -0.114 | 0.375 | -0.890 |
| C3 | 0.819 | -0.214 | -0.284 | -0.248 | 1.605 | 1.854 |
| C4 | -0.245 | 0.847 | 0.052 | -3.602 | -5.755 | -2.355 |
| S5 | -0.905 | 0.866 | 1.679 | 0.243 | 1.266 | 1.375 |
| H6 | 1.718 | -0.188 | 0.315 | 0.116 | -0.093 | -0.125 |
| H7 | -1.196 | 0.700 | -0.676 | 2.242 | 0.129 | 1.343 |
| H8 | 0.071 | 1.742 | -0.192 | 1.813 | 4.546 | -0.784 |
| H9 | -1.252 | -0.384 | 1.789 | -0.226 | -0.989 | -0.158 |

Bond to hydrogen, length, relaxed length, force on H away from its neighbour:
C3–H6 1.081 1.078 0.025
C4–H7 1.207 1.087 -2.593
C4–H8 0.980 1.089 4.931
S5–H9 1.302 1.337 0.996